Molecules relaxed and distorted: computed positions (Å); atoms in the order of the SMILES, hydrogens last

C=C(C)[C@@H]1CC[C@H]1CC#N:

35.5 kJ/mol higher:
23
positions
C 1.249 -2.224 -0.988
C 1.156 -1.075 -0.315
C 2.361 -0.240 0.006
C -0.150 -0.539 0.177
C -1.492 -1.120 -0.314
C -2.076 0.307 -0.264
C -0.634 0.850 -0.324
C -0.284 2.110 0.460
C -0.636 1.991 1.874
N -0.921 1.866 2.988
H 2.208 -2.599 -1.318
H 0.377 -2.820 -1.213
H 3.279 -0.729 -0.312
H 2.423 -0.043 1.078
H 2.304 0.728 -0.496
H -0.144 -0.518 1.272
H -1.420 -1.430 -1.217
H -1.963 -1.887 0.296
H -2.526 0.516 0.707
H -2.761 0.609 -1.053
H -0.325 0.989 -1.362
H -0.818 2.969 0.048
H 0.782 2.327 0.393

Relaxed:
23
positions
C 1.249 -2.224 -0.988
C 1.156 -1.075 -0.315
C 2.361 -0.240 0.006
C -0.150 -0.539 0.177
C -1.492 -1.120 -0.314
C -2.076 0.307 -0.264
C -0.634 0.850 -0.324
C -0.284 2.110 0.460
C -0.636 1.991 1.874
N -0.921 1.866 2.988
H 2.208 -2.599 -1.318
H 0.377 -2.820 -1.213
H 3.279 -0.729 -0.312
H 2.423 -0.043 1.078
H 2.304 0.728 -0.496
H -0.144 -0.518 1.272
H -1.410 -1.472 -1.341
H -1.963 -1.887 0.296
H -2.526 0.516 0.707
H -2.761 0.609 -1.053
H -0.325 0.989 -1.362
H -0.818 2.969 0.048
H 0.782 2.327 0.393

CC(C)(C)c1ccc(C2CC2)cc1:

68.4 kJ/mol higher:
31
positions
C 2.497 1.346 -1.854
C 2.285 0.285 -0.802
C 2.670 -1.029 -1.363
C 3.123 0.632 0.415
C 0.788 0.224 -0.399
C -0.193 1.092 -0.951
C -1.510 0.940 -0.524
C -1.937 0.059 0.405
C -3.369 -0.099 0.824
C -3.995 -1.401 1.138
C -3.740 -0.355 2.201
C -0.987 -0.818 0.962
C 0.341 -0.670 0.577
H 2.000 1.143 -2.796
H 3.593 1.366 -2.133
H 2.238 2.353 -1.511
H 2.545 -1.895 -0.625
H 2.115 -1.315 -2.283
H 3.780 -1.008 -1.651
H 2.811 1.595 0.854
H 4.168 0.692 0.147
H 2.971 -0.149 1.226
H 0.077 1.770 -1.693
H -2.253 1.633 -0.948
H -3.990 0.646 0.332
H -3.351 -2.275 1.100
H -4.995 -1.528 0.874
H -4.595 0.172 2.651
H -2.923 -0.579 2.950
H -1.183 -1.540 1.696
H 1.119 -1.390 1.048

Relaxed:
31
positions
C 2.510 1.372 -1.846
C 2.253 0.297 -0.794
C 2.689 -1.055 -1.372
C 3.105 0.618 0.439
C 0.785 0.226 -0.392
C -0.194 1.052 -0.938
C -1.527 0.955 -0.542
C -1.933 0.030 0.414
C -3.359 -0.049 0.816
C -3.982 -1.377 1.165
C -3.734 -0.367 2.242
C -0.955 -0.802 0.964
C 0.370 -0.704 0.569
H 1.950 1.179 -2.762
H 3.570 1.383 -2.099
H 2.243 2.364 -1.480
H 2.567 -1.857 -0.645
H 2.100 -1.304 -2.254
H 3.742 -1.017 -1.660
H 2.811 1.576 0.871
H 4.159 0.673 0.163
H 2.998 -0.146 1.208
H 0.068 1.788 -1.683
H -2.262 1.613 -0.988
H -4.002 0.652 0.305
H -3.337 -2.242 1.125
H -5.001 -1.552 0.853
H -4.584 0.149 2.663
H -2.921 -0.547 2.929
H -1.224 -1.539 1.711
H 1.095 -1.369 1.022

N#CC1=CCC[C@@H]1C(=O)O:

100.4 kJ/mol higher:
17
positions
N 1.271 -2.051 -2.597
C 0.961 -1.223 -1.848
C 0.560 -0.204 -0.934
C 1.303 0.853 -0.581
C 0.584 1.499 0.474
C -0.849 1.198 0.374
C -0.765 -0.228 -0.187
C -0.689 -1.275 0.905
O -0.484 -1.052 2.068
O -0.846 -2.512 0.404
H 2.298 1.043 -0.957
H 1.045 1.559 1.414
H 0.678 2.772 0.196
H -1.336 1.218 1.344
H -1.425 1.808 -0.321
H -1.591 -0.487 -0.847
H -0.730 -3.130 1.138

Relaxed:
17
positions
N 1.271 -2.051 -2.597
C 0.961 -1.223 -1.848
C 0.560 -0.204 -0.934
C 1.303 0.853 -0.581
C 0.600 1.711 0.428
C -0.849 1.198 0.374
C -0.765 -0.228 -0.187
C -0.689 -1.275 0.905
O -0.484 -1.052 2.068
O -0.846 -2.512 0.404
H 2.298 1.043 -0.957
H 1.045 1.559 1.414
H 0.678 2.772 0.196
H -1.336 1.218 1.344
H -1.425 1.808 -0.321
H -1.591 -0.487 -0.847
H -0.730 -3.130 1.138

CP(C)[C@@H](O)/C=C/N:

Relaxed:
20
positions
C -0.976 -2.412 -1.261
P -1.344 -0.996 -0.151
C -0.420 -1.540 1.341
C -0.074 0.195 -0.807
O -0.460 0.450 -2.161
C -0.025 1.439 0.008
C 1.091 1.845 0.629
N 1.191 2.915 1.507
H 0.090 -2.646 -1.276
H -1.527 -3.289 -0.922
H -1.300 -2.166 -2.269
H -0.379 -0.729 2.066
H -0.948 -2.377 1.798
H 0.598 -1.856 1.103
H 0.909 -0.295 -0.785
H 0.001 1.246 -2.440
H -0.949 2.000 0.110
H 2.004 1.272 0.521
H 0.431 3.572 1.469
H 2.087 3.372 1.522

73.8 kJ/mol higher:
20
positions
C -0.949 -2.380 -1.300
P -1.379 -1.015 -0.121
C -0.453 -1.641 1.360
C -0.126 0.198 -0.826
O -0.488 0.431 -2.197
C -0.058 1.382 -0.033
C 1.032 1.849 0.655
N 1.187 2.889 1.464
H 0.108 -2.604 -1.265
H -1.422 -3.269 -0.942
H -1.289 -2.137 -2.299
H -0.325 -0.684 2.009
H -0.994 -2.406 1.799
H 0.620 -1.853 1.110
H 0.921 -0.322 -0.805
H -0.040 1.252 -2.465
H -0.989 1.964 0.097
H 1.973 1.266 0.572
H 0.419 3.593 1.525
H 2.104 3.433 1.512

FC[C@@H]1CC[C@H]([C@@H]2CO2)C1:

43.9 kJ/mol higher:
23
positions
F -0.406 1.281 -3.035
C 0.098 1.413 -1.766
C 0.981 0.207 -1.487
C 0.117 -1.103 -1.495
C -0.622 -1.130 -0.134
C 0.396 -0.609 0.862
C -0.151 0.199 2.011
C -1.582 0.077 2.396
O -1.128 1.225 1.587
C 1.418 0.246 0.002
H 0.739 2.276 -1.735
H -0.720 1.510 -1.040
H 1.797 0.110 -2.132
H -0.522 -1.154 -2.381
H 0.751 -1.939 -1.543
H -1.449 -0.464 -0.160
H -0.999 -2.097 0.140
H 0.948 -1.435 1.294
H 0.563 0.538 2.690
H -1.796 0.363 3.453
H -2.229 -0.592 1.926
H 1.516 1.269 0.397
H 2.469 -0.170 0.096

Relaxed:
23
positions
F -0.407 1.308 -3.035
C 0.114 1.395 -1.748
C 0.945 0.170 -1.436
C 0.116 -1.115 -1.493
C -0.620 -1.129 -0.155
C 0.410 -0.603 0.856
C -0.174 0.205 1.984
C -1.565 0.104 2.416
O -1.124 1.212 1.619
C 1.424 0.234 0.025
H 0.727 2.296 -1.704
H -0.722 1.502 -1.056
H 1.782 0.141 -2.134
H -0.549 -1.143 -2.353
H 0.788 -1.974 -1.560
H -1.470 -0.449 -0.199
H -0.995 -2.115 0.111
H 0.936 -1.447 1.308
H 0.546 0.553 2.717
H -1.829 0.357 3.434
H -2.230 -0.582 1.907
H 1.472 1.264 0.383
H 2.426 -0.182 0.114

O=C(Cl)/C=C/[C@@H](O)[C@@H]1CO1:

460.9 kJ/mol higher:
17
positions
O -3.425 1.667 -1.884
C -2.558 1.675 -0.706
Cl -2.162 3.191 0.039
C -1.577 0.563 -0.520
C -0.898 0.453 0.493
C 0.103 -0.677 0.838
O -0.323 -1.771 0.184
C 1.484 -0.430 0.759
C 2.273 -0.649 -0.639
O 2.377 -1.496 0.658
H -1.795 -0.280 -1.210
H -0.576 1.484 1.026
H -0.196 -0.840 1.878
H 0.525 -2.316 0.147
H 2.004 0.452 1.318
H 2.982 -0.012 -0.662
H 1.677 -0.960 -1.348

Relaxed:
17
positions
O -3.232 1.679 -1.847
C -2.456 1.675 -0.947
Cl -2.202 3.173 0.003
C -1.655 0.517 -0.531
C -0.772 0.524 0.468
C 0.045 -0.666 0.849
O -0.300 -1.768 0.052
C 1.521 -0.340 0.713
C 2.215 -0.551 -0.550
O 2.350 -1.487 0.538
H -1.836 -0.376 -1.111
H -0.609 1.426 1.045
H -0.147 -0.885 1.908
H 0.410 -2.411 0.162
H 1.905 0.395 1.411
H 3.110 0.016 -0.765
H 1.657 -0.924 -1.397